Torsional energies, computed (isolated molecules, the rest relaxed at each angle, atoms numbered as in the SMILES, hydrogens last, machine-learned potential, ±0.004 eV):

**CC(C)(C)[C@@H]1CC(=O)N1**

C1-C2-C5-C6 angle (degrees)	energy (eV)
0	0.225
15	0.132
30	0.044
45	0.001
60	0.013
75	0.084
90	0.187
105	0.256
120	0.233
135	0.138
150	0.046
165	0.002
180	0.012
195	0.080
210	0.186
225	0.257
240	0.226
255	0.126
270	0.039
285	0.000
300	0.016
315	0.091
330	0.196
345	0.258

**C[C@@H](Cl)CCl**

C1-C2-C4-Cl5 angle (degrees)	energy (eV)
0	0.263
15	0.229
30	0.143
45	0.053
60	0.000
75	0.006
90	0.070
105	0.152
120	0.197
135	0.175
150	0.114
165	0.064
180	0.065
195	0.127
210	0.233
225	0.336
240	0.375
255	0.322
270	0.212
285	0.109
300	0.060
315	0.078
330	0.145
345	0.224